# Reaction thermochemistry, calculated (gas phase, 298.15 K, ±0.7 kcal/mol)

reaction                                                                                              type                                                               heat of reaction (kcal/mol)  ΔG (kcal/mol)
CCC(Br)CC(=O)CCOC -> CCC=CC(=O)CCOC + hydrogen bromide (Br)                                           reverse of the addition of hydrogen bromide to the C=C bond        16.7                         5.0
CCCC(O)C(=O)CCOC -> CCC=CC(=O)CCOC + water (O)                                                        reverse of the addition of water to the C=C bond                   9.5                          -2.1
CCC=CC(CCOC)=NC + water (O) -> CCC=CC(=O)CCOC + methylamine (CN)                                      reverse of the imine formation with methylamine                    -0.3                         -2.1
ethane (CC) + CC=CC(=O)CCOC -> CCC=CC(=O)CCOC + methane (C)                                           reverse of the exchange of groups with methane                     -2.3                         -1.5
CCCCC(=O)CCc1ccccc1 -> CCC=CC(=O)CCc1ccccc1 + hydrogen ([H][H])                                       reverse of the hydrogenation of the C=C bond                       26.9                         18.4
CCC=CC(=O)CCc1cccc([N+](=O)[O-])c1 + water (O) -> CCC=CC(=O)CCc1ccccc1 + nitric acid (O[N+](=O)[O-])  reverse of the nitration of the aromatic ring with nitric acid     31.6                         29.5
CCC(Cl)CC(=O)CCc1ccccc1 -> CCC=CC(=O)CCc1ccccc1 + hydrogen chloride (Cl)                              reverse of the addition of hydrogen chloride to the C=C bond       14.7                         3.5
CCC=CC(O)(CCc1ccccc1)OC -> CCC=CC(=O)CCc1ccccc1 + methanol (CO)                                       reverse of the addition of methanol to the carbonyl group          5.5                          -7.6
CCC(Br)CC(=O)CF -> CCC=CC(=O)CF + hydrogen bromide (Br)                                               reverse of the addition of hydrogen bromide to the C=C bond        15.9                         5.0
CCCC(O)C(=O)CF -> CCC=CC(=O)CF + water (O)                                                            reverse of the addition of water to the C=C bond                   8.9                          -2.6
CCC=CC(O)(C#N)CF -> CCC=CC(=O)CF + hydrogen cyanide (C#N)                                             reverse of the addition of hydrogen cyanide to the carbonyl group  9.6                          -1.8
CCC=CC(O)CF -> CCC=CC(=O)CF + hydrogen ([H][H])                                                       reverse of the hydrogenation of the C=O bond                       15.1                         6.1
CCCC(O)C(=O)COC(C)=O -> CCC=CC(=O)COC(C)=O + water (O)                                                reverse of the addition of water to the C=C bond                   8.0                          -4.0
CCC=CC(O)(COC(C)=O)OC -> CCC=CC(=O)COC(C)=O + methanol (CO)                                           reverse of the addition of methanol to the carbonyl group          8.7                          -4.6
CC(=O)OCC(=O)C=CC(C)Cl + hydrogen chloride (Cl) -> CCC=CC(=O)COC(C)=O + chlorine (ClCl)               reverse of the chlorination of a saturated carbon                  29.4                         28.8
CCCC(Cl)C(=O)COC(C)=O -> CCC=CC(=O)COC(C)=O + hydrogen chloride (Cl)                                  reverse of the addition of hydrogen chloride to the C=C bond       11.8                         0.7
CCCC(=O)CC(Br)COC -> CCCC(=O)C=CCOC + hydrogen bromide (Br)                                           reverse of the addition of hydrogen bromide to the C=C bond        16.3                         5.5
CCCC(C=CCOC)=NC + water (O) -> CCCC(=O)C=CCOC + methylamine (CN)                                      reverse of the imine formation with methylamine                    0.1                          -1.3
CCCC(=O)CCCOC -> CCCC(=O)C=CCOC + hydrogen ([H][H])                                                   reverse of the hydrogenation of the C=C bond                       29.0                         20.0
CCCC(=O)CC(O)COC -> CCCC(=O)C=CCOC + water (O)                                                        reverse of the addition of water to the C=C bond                   12.0                         0.4
CCCC(=O)C(Br)CCc1ccccc1 -> CCCC(=O)C=CCc1ccccc1 + hydrogen bromide (Br)                               reverse of the addition of hydrogen bromide to the C=C bond        14.3                         2.9
CCCC(=O)C=CCc1ccc([N+](=O)[O-])cc1 + water (O) -> CCCC(=O)C=CCc1ccccc1 + nitric acid (O[N+](=O)[O-])  reverse of the nitration of the aromatic ring with nitric acid     29.9                         28.1
CCCC(=O)C=CC(Cl)c1ccccc1 + hydrogen chloride (Cl) -> CCCC(=O)C=CCc1ccccc1 + chlorine (ClCl)           reverse of the chlorination of a saturated carbon                  27.7                         27.0
CCCC(=O)C=CCc1ccccc1Cl + hydrogen chloride (Cl) -> CCCC(=O)C=CCc1ccccc1 + chlorine (ClCl)             reverse of the chlorination of the aromatic ring                   29.8                         29.3
CCCC(=O)C(Br)Cc1ccccc1 -> CCCC(=O)C=Cc1ccccc1 + hydrogen bromide (Br)                                 reverse of the addition of hydrogen bromide to the C=C bond        12.8                         1.3
CCCC(=O)C1CC=CCC1c1ccccc1 -> CCCC(=O)C=Cc1ccccc1 + 1,3-butadiene (C=CC=C)                             reverse of the Diels-Alder reaction with 1,3-butadiene             37.0                         21.3
CCCC(=O)C(O)Cc1ccccc1 -> CCCC(=O)C=Cc1ccccc1 + water (O)                                              reverse of the addition of water to the C=C bond                   8.2                          -4.4
CCCC(O)(C#N)C=Cc1ccccc1 -> CCCC(=O)C=Cc1ccccc1 + hydrogen cyanide (C#N)                               reverse of the addition of hydrogen cyanide to the carbonyl group  8.7                          -2.7
CN(C)C=CC(O)CC#N -> CN(C)C=CC(=O)CC#N + hydrogen ([H][H])                                             reverse of the hydrogenation of the C=O bond                       9.2                          -0.4
CC=CN(C)C + N#CCC=O -> CN(C)C=CC(=O)CC#N + methane (C)                                                reverse of the exchange of groups with methane                     -20.1                        -18.4
CN(C)C(Cl)CC(=O)CC#N -> CN(C)C=CC(=O)CC#N + hydrogen chloride (Cl)                                    reverse of the addition of hydrogen chloride to the C=C bond       7.1                          -5.0
CN(C)C(Br)C(Br)C(=O)CC#N -> CN(C)C=CC(=O)CC#N + bromine (BrBr)                                        reverse of the addition of bromine to the C=C bond                 17.9                         5.5